Calculated effects of one substituent (gas phase, 298.15 K, ±0.02 eV):

Bond dissociation enthalpy:

substituent: molecule; product; bond dissociation enthalpy (eV)
methyl: CCC(Cl)CN; C[CH]C(Cl)CN + [H]; 4.238
fluoro: NCC(Cl)CF; NCC(Cl)[CH]F + [H]; 4.315
dimethylphosphino: CP(C)CC(Cl)CN; CP(C)[CH]C(Cl)CN + [H]; 4.084
aminomethyl: NCCC(Cl)CN; NC[CH]C(Cl)CN + [H]; 4.282
methoxy: COCC(Cl)CN; CO[CH]C(Cl)CN + [H]; 4.059
cyclobutyl: NCC(Cl)CC1CCC1; NCC(Cl)[CH]C1CCC1 + [H]; 4.233
H: CC(Cl)CN; [CH2]C(Cl)CN + [H]; 4.404

H: C=CCC(C=C)OC(C)=O; C=CC[C](C=C)OC(C)=O + [H]; 3.662
methylthio: C=CCC(C=C)OC(=O)CSC; C=CC[C](C=C)OC(=O)CSC + [H]; 3.703
acetyl: C=CCC(C=C)OC(=O)CC(C)=O; C=CC[C](C=C)OC(=O)CC(C)=O + [H]; 3.684
phenyl: C=CCC(C=C)OC(=O)Cc1ccccc1; C=CC[C](C=C)OC(=O)Cc1ccccc1 + [H]; 3.713
2-thienyl: C=CCC(C=C)OC(=O)Cc1cccs1; C=CC[C](C=C)OC(=O)Cc1cccs1 + [H]; 3.709
methoxy: C=CCC(C=C)OC(=O)COC; C=CC[C](C=C)OC(=O)COC + [H]; 3.702

Proton affinity:

substituent: molecule; product; proton affinity (eV)
carbamoyl: NCC1CCN(C(N)=O)C(=O)C1; NCC1CCN(C(N)=O)C(=[OH+])C1; 9.455
amino: NCC1CCN(N)C(=O)C1; NCC1CCN(N)C(=[OH+])C1; 9.751
acetoxy: CC(=O)ON1CCC(CN)CC1=O; CC(=O)ON1CCC(CN)CC1=[OH+]; 9.619
benzyl: NCC1CCN(Cc2ccccc2)C(=O)C1; NCC1CCN(Cc2ccccc2)C(=[OH+])C1; 9.844
acetamido: CC(=O)NN1CCC(CN)CC1=O; CC(=O)NN1CCC(CN)CC1=[OH+]; 9.600
trifluoromethyl: NCC1CCN(C(F)(F)F)C(=O)C1; NCC1CCN(C(F)(F)F)C(=[OH+])C1; 9.153
ethynyl: C#CN1CCC(CN)CC1=O; C#CN1CCC(CN)CC1=[OH+]; 9.503
methyl: CN1CCC(CN)CC1=O; CN1CCC(CN)CC1=[OH+]; 9.776
carboxy: NCC1CCN(C(=O)O)C(=O)C1; NCC1CCN(C(=O)O)C(=[OH+])C1; 9.261
cyano: N#CN1CCC(CN)CC1=O; N#CN1CCC(CN)CC1=[OH+]; 8.934
fluoro: NCC1CCN(F)C(=O)C1; NCC1CCN(F)C(=[OH+])C1; 9.229
tert-butyl: CC(C)(C)N1CCC(CN)CC1=O; CC(C)(C)N1CCC(CN)CC1=[OH+]; 9.845
bromo: NCC1CCN(Br)C(=O)C1; NCC1CCN(Br)C(=[OH+])C1; 9.475
isopropyl: CC(C)N1CCC(CN)CC1=O; CC(C)N1CCC(CN)CC1=[OH+]; 9.844
vinyl: C=CN1CCC(CN)CC1=O; C=CN1CCC(CN)CC1=[OH+]; 9.559
chloro: NCC1CCN(Cl)C(=O)C1; NCC1CCN(Cl)C(=[OH+])C1; 9.430
acetyl: CC(=O)N1CCC(CN)CC1=O; CC(=O)N1CCC(CN)CC1=[OH+]; 9.604
formyl: NCC1CCN(C=O)C(=O)C1; NCC1CCN(C=O)C(=[OH+])C1; 9.297
mercapto: NCC1CCN(S)C(=O)C1; NCC1CCN(S)C(=[OH+])C1; 9.473
hydroxymethyl: NCC1CCN(CO)C(=O)C1; NCC1CCN(CO)C(=[OH+])C1; 9.563